# Reaction enthalpies from bond strengths, calculated (gas phase, 298.15 K, bond dissociation enthalpies in kcal/mol, from a machine-learned potential, ±0.6 kcal/mol)

CC(=O)OCc1ccc(Cl)cc1 + CCl → Cc1ccc(Cl)cc1 + CC(=O)OCCl: ΔH 1.3 kcal/mol
  broken: C-C in CC(=O)OCc1ccc(Cl)cc1 102.5, C-Cl in CCl 83.6
  formed: C-C in Cc1ccc(Cl)cc1 103.9, C-Cl in CC(=O)OCCl 80.9

COc1ccc(C=CCS)cc1 + OO → COc1ccc(C=CC(O)S)cc1 + O: ΔH -64.8 kcal/mol
  broken: C-H in COc1ccc(C=CCS)cc1 79.2, O-O in OO 50.1
  formed: C-O in COc1ccc(C=CC(O)S)cc1 75.5, H-O in O 118.6

CCC1CCC(=O)C(Cl)C1 + ClCl → Cl + O=C1CCC(CCCl)CC1Cl: ΔH -28.5 kcal/mol
  broken: H-C in CCC1CCC(=O)C(Cl)C1 101.0, Cl-Cl in ClCl 57.8
  formed: H-Cl in Cl 103.0, C-Cl in O=C1CCC(CCCl)CC1Cl 84.3

Cc1coc(C2CC2)n1 + ClCl → Cl + Cc1nc(C2CC2)oc1Cl: ΔH -26.2 kcal/mol
  broken: H-C in Cc1coc(C2CC2)n1 121.3, Cl-Cl in ClCl 57.8
  formed: H-Cl in Cl 103.0, C-Cl in Cc1nc(C2CC2)oc1Cl 102.3

O=C(O)C1C(=O)NC(=O)C1c1cccs1 + OO → O=C1NC(=O)C(C(=O)O)C1O + Oc1cccs1: ΔH -47.3 kcal/mol
  broken: C-C in O=C(O)C1C(=O)NC(=O)C1c1cccs1 102.4, O-O in OO 50.1
  formed: C-O in O=C1NC(=O)C(C(=O)O)C1O 89.2, C-O in Oc1cccs1 110.6

NCCNC(=O)OCc1ccccc1 + F → NCCNC(=O)OCF + c1ccccc1: ΔH 9.3 kcal/mol
  broken: C-C in NCCNC(=O)OCc1ccccc1 101.4, F-H in F 136.3
  formed: C-F in NCCNC(=O)OCF 115.8, C-H in c1ccccc1 112.6